# Calculated conformers (gas phase, atoms numbered as in the SMILES, hydrogens last, ±0.4 kJ/mol)

## C=C[C@@H](N)C(=O)OCBr

conformer,shape,relative energy (kJ/mol)
1,C1-C2-C3-N4 -7°; C2-C3-N4-H14 -82°; C2-C3-C5-O6 -137°; C3-C5-O7-C8 175°; C5-O7-C8-Br9 -84°,0.00
2,C1-C2-C3-N4 121°; C2-C3-N4-H14 -39°; C2-C3-C5-O6 -94°; C3-C5-O7-C8 -178°; C5-O7-C8-Br9 -86°,0.26
3,C1-C2-C3-N4 133°; C2-C3-N4-H14 -178°; C2-C3-C5-O6 -96°; C3-C5-O7-C8 -173°; C5-O7-C8-Br9 83°,1.51
4,C1-C2-C3-N4 14°; C2-C3-N4-H14 63°; C2-C3-C5-O6 -21°; C3-C5-O7-C8 170°; C5-O7-C8-Br9 -84°,2.19
5,C1-C2-C3-N4 5°; C2-C3-N4-H14 -175°; C2-C3-C5-O6 -114°; C3-C5-O7-C8 -178°; C5-O7-C8-Br9 176°,4.42

## C=C[C@@H](N)C(=O)OCC

conformer,shape,relative energy (kJ/mol)
1,C1-C2-C3-N4 5°; C2-C3-N4-H14 -175°; C2-C3-C5-O6 -114°; C3-C5-O7-C8 -178°; C5-O7-C8-C9 177°,0.00
2,C1-C2-C3-N4 121°; C2-C3-N4-H14 -40°; C2-C3-C5-O6 -89°; C3-C5-O7-C8 -176°; C5-O7-C8-C9 -179°,2.26
3,C1-C2-C3-N4 122°; C2-C3-N4-H14 -40°; C2-C3-C5-O6 -89°; C3-C5-O7-C8 -174°; C5-O7-C8-C9 82°,2.36
4,C1-C2-C3-N4 120°; C2-C3-N4-H14 -41°; C2-C3-C5-O6 -86°; C3-C5-O7-C8 -176°; C5-O7-C8-C9 -82°,2.77
5,C1-C2-C3-N4 -9°; C2-C3-N4-H14 78°; C2-C3-C5-O6 -101°; C3-C5-O7-C8 -176°; C5-O7-C8-C9 -177°,3.31

## C=C[C@@H](N)C(=O)OCC(N)=O

conformer,shape,relative energy (kJ/mol)
1,C1-C2-C3-N4 122°; C2-C3-N4-H16 45°; C2-C3-C5-O6 105°; C3-C5-O7-C8 -165°; C5-O7-C8-C9 87°,0.00
2,C1-C2-C3-N4 2°; C2-C3-N4-H16 -68°; C2-C3-C5-O6 90°; C3-C5-O7-C8 -163°; C5-O7-C8-C9 90°,0.05
3,C1-C2-C3-N4 6°; C2-C3-N4-H16 -173°; C2-C3-C5-O6 -111°; C3-C5-O7-C8 -177°; C5-O7-C8-C9 179°,0.44
4,C1-C2-C3-N4 140°; C2-C3-N4-H16 73°; C2-C3-C5-O6 -99°; C3-C5-O7-C8 -172°; C5-O7-C8-C9 92°,0.79

## C=C[C@@H](N)C(=O)OCCN

conformer,shape,relative energy (kJ/mol)
1,C1-C2-C3-N4 6°; C2-C3-N4-H15 -173°; C2-C3-C5-O6 -109°; C3-C5-O7-C8 -177°; C5-O7-C8-C9 -178°,0.00
2,C1-C2-C3-N4 119°; C2-C3-N4-H15 -43°; C2-C3-C5-O6 -86°; C3-C5-O7-C8 -177°; C5-O7-C8-C9 -102°,3.52
3,C1-C2-C3-N4 7°; C2-C3-N4-H15 70°; C2-C3-C5-O6 -108°; C3-C5-O7-C8 -173°; C5-O7-C8-C9 77°,4.27
4,C1-C2-C3-N4 131°; C2-C3-N4-H15 68°; C2-C3-C5-O6 -101°; C3-C5-O7-C8 -174°; C5-O7-C8-C9 168°,4.77
5,C1-C2-C3-N4 120°; C2-C3-N4-H15 78°; C2-C3-C5-O6 -89°; C3-C5-O7-C8 -176°; C5-O7-C8-C9 -84°,5.46

## C=C[C@@H](N)C(=O)OCCO

conformer,shape,relative energy (kJ/mol)
1,C1-C2-C3-N4 4°; C2-C3-N4-H15 -174°; C2-C3-C5-O6 -110°; C3-C5-O7-C8 -177°; C5-O7-C8-C9 -90°; hydrogen bond O10-H···O6 2.11 Å,0.00
2,C1-C2-C3-N4 5°; C2-C3-N4-H15 70°; C2-C3-C5-O6 -114°; C3-C5-O7-C8 -178°; C5-O7-C8-C9 177°,0.88